**Tautomeric equilibria, calculated (gas phase, 298.15 K, machine-learned potential, ±0.7 kcal/mol)**

tautomer A: tautomer B | ΔH (A to B) (kcal/mol) | ΔG (A to B) (kcal/mol) | B at equilibrium (%)
CC(=O)Oc1cccc(OC[N+](=O)[O-])c1: CC(=O)Oc1cccc(OC=[N+]([O-])O)c1 | 16.3 | 15.9 | <1
CC(=O)Oc1cccc(OC[N+](=O)[O-])c1: C=C(O)Oc1cccc(OC[N+](=O)[O-])c1 | 25.7 | 26.3 | <1
CC(=O)Oc1cccc(OC[N+](=O)[O-])c1: C=C(O)Oc1cccc(OC=[N+]([O-])O)c1 | 41.5 | 41.5 | <1
COC(=O)c1cc(O)nc(F)c1: COC(=O)c1cc(F)[nH]c(=O)c1 | 5.7 | 5.5 | <1